Computed electron affinities of radicals (isolated molecules, 298.15 K, machine-learned potential, ±0.5 kcal/mol)

{"radical": "[C]#CC1CC(Cl)OC1=O", "anion": "[C-]#CC1CC(Cl)OC1=O", "electron_affinity_kcal_per_mol": 82.5}
{"radical": "C#C[C]1CC(Cl)OC1=O", "anion": "C#C[C-]1CC(Cl)OC1=O", "electron_affinity_kcal_per_mol": 57.4}
{"radical": "[C]#CC1CC(F)C(=O)O1", "anion": "[C-]#CC1CC(F)C(=O)O1", "electron_affinity_kcal_per_mol": 87.3}
{"radical": "C#CC1C[C](F)C(=O)O1", "anion": "C#CC1C[C-](F)C(=O)O1", "electron_affinity_kcal_per_mol": 45.0}
{"radical": "[C]#CC1CC(N(C)C)C(=O)O1", "anion": "[C-]#CC1CC(N(C)C)C(=O)O1", "electron_affinity_kcal_per_mol": 82.5}
{"radical": "C#CC1C[C](N(C)C)C(=O)O1", "anion": "C#CC1C[C-](N(C)C)C(=O)O1", "electron_affinity_kcal_per_mol": 32.0}